Enthalpies of isomers, calculated (gas phase, 298.15 K)

C8H12O2 (±0.8 kJ/mol):

isomer	ΔH relative to the lowest isomer listed (kJ/mol)
C=C(CO/C=C\C)[C@@H]1CO1	0
C=C(CO/C=C/C)[C@@H]1CO1	2

C11H20N2O (±1 kJ/mol):

isomer	ΔH relative to the lowest isomer listed (kJ/mol)
CN1CO[C@@H]2[C@@H](CC[C@H]3NCC[C@@H]23)C1	0
CN1CO[C@@H]2[C@@H](CC[C@H]3NCC[C@H]23)C1	1
CN1CO[C@@H]2[C@@H](CC[C@@H]3NCC[C@H]23)C1	12
CN1CO[C@@H]2[C@@H](CC[C@@H]3NCC[C@@H]23)C1	24

C12H20O2S (±1 kJ/mol):

isomer	ΔH relative to the lowest isomer listed (kJ/mol)
C1C[C@@H]2CCSC[C@@H]2C[C@@H]2OCO[C@@H]2C1	0
C1C[C@@H]2CCSC[C@@H]2C[C@H]2OCO[C@H]2C1	1
C1C[C@@H]2CCSC[C@@H]2C[C@@H]2OCO[C@H]2C1	6
C1C[C@@H]2CCSC[C@@H]2C[C@H]2OCO[C@@H]2C1	9

C7H12N2O3 (±0.9 kJ/mol):

isomer	ΔH relative to the lowest isomer listed (kJ/mol)
C/N=C(/CCC(=O)O)NC(C)=O	0
C/N=C(\CCC(=O)O)NC(C)=O	0

C5H10FN (±0.7 kJ/mol):

isomer	ΔH relative to the lowest isomer listed (kJ/mol)
CC(C)[N@@]1C[C@@H]1F	0
CC(C)[N@@]1C[C@H]1F	8

C12H16FNO (±3 kJ/mol):

isomer	ΔH relative to the lowest isomer listed (kJ/mol)
CC(C)(C)[C@@H](F)NC(=O)c1ccccc1	0
CC(C)(C)c1cccc(C(=O)NCF)c1	17
CO/C(Cc1ccc(C)cc1)=N/CCF	135
COC/C=C/N(C)Cc1ccc(F)cc1	233
CC(C)(C)C[C@@H](N=O)c1ccc(F)cc1	283

C7H7N (±0.8 kJ/mol):

isomer	ΔH relative to the lowest isomer listed (kJ/mol)
C#C[C@@H]1N[C@@H]1C#CC	0
C#C[C@@H]1N[C@H]1C#CC	2

C7H13NO3S (±0.9 kJ/mol):

isomer	ΔH relative to the lowest isomer listed (kJ/mol)
CC(=O)/C=C/N(C)CS(C)(=O)=O	0
CC(=O)/C=C\N(C)CS(C)(=O)=O	16